**Geometry of C/N=C(/C[S@](C)=O)[Si](C)(C)C, C7H17NOSSi, computed (isolated molecules, Å, at the energy minimum)**

28
C/N=C(/C[S@](C)=O)[Si](C)(C)C C7H17NOSSi
H -2.005 -1.316 2.109
O 2.131 -0.389 -1.488
H 1.561 2.321 -0.863
H -2.066 1.289 -0.074
H -0.240 -3.420 -0.169
H 0.572 -2.745 1.237
H 2.027 1.030 1.760
H -2.737 -2.221 0.787
H 1.867 -0.726 1.484
N -0.165 1.680 0.855
H -1.825 0.071 -1.969
H -2.079 2.246 1.420
C 1.693 0.262 1.061
C 0.247 0.479 0.673
C -1.175 -0.787 -1.800
C 0.318 -2.554 0.192
H 1.235 -2.473 -0.389
C -1.526 2.040 0.503
H -3.012 -0.487 0.923
S 2.805 0.341 -0.380
H -0.259 -0.649 -2.375
H 3.040 2.665 0.084
C 2.615 2.087 -0.734
C -2.267 -1.271 1.050
Si -0.737 -1.028 -0.005
H -1.689 -1.675 -2.174
H 3.169 2.264 -1.652
H -1.497 2.966 -0.069

Rotational constants (GHz): 1.113, 0.644, 0.520